Calculated enthalpies of homolysis of COC(=O)N1CCC(S)CC1=O (isolated molecules, 298.15 K, ±0.5 kcal/mol):

bond	radicals formed	enthalpy of homolysis (kcal/mol)
C-O	[CH3] (methyl radical) + [O]C(=O)N1CCC(S)CC1=O	82.9
C-O	C[O] (methoxy radical) + O=[C]N1CCC(S)CC1=O	96.3
C-N	CO[C]=O + O=C1CC(S)CC[N]1	97.5
C-S	COC(=O)N1CC[CH]CC1=O + [SH] (sulfanyl radical)	72.5
C-H	[CH2]OC(=O)N1CCC(S)CC1=O + [H] (hydrogen atom)	100.0
C-H	COC(=O)N1[CH]CC(S)CC1=O + [H] (hydrogen atom)	94.7
C-H	COC(=O)N1C[CH]C(S)CC1=O + [H] (hydrogen atom)	98.9
C-H	COC(=O)N1CC[C](S)CC1=O + [H] (hydrogen atom)	92.8
S-H	COC(=O)N1CCC([S])CC1=O + [H] (hydrogen atom)	88.0
C-H	COC(=O)N1CCC(S)[CH]C1=O + [H] (hydrogen atom)	92.7